Conformers, calculated (isolated molecules, atoms numbered as in the SMILES, hydrogens last, ±0.004 eV)

CN(C)[C@@H]1O[C@@H]1P(C)C

conformer  shape                                relative energy (eV)
1          C1-N2-C4-O5 -75°; O5-C6-P7-C8 89°    0.000
2          C1-N2-C4-O5 159°; O5-C6-P7-C8 179°   0.074
3          C1-N2-C4-O5 -78°; O5-C6-P7-C8 -176°  0.129
4          C1-N2-C4-O5 176°; O5-C6-P7-C8 -23°   0.154

CN(C)[C@@H]1O[C@H]1P(C)C

conformer  shape                               relative energy (eV)
1          C1-N2-C4-O5 50°; O5-C6-P7-C8 -61°   0.000
2          C1-N2-C4-O5 50°; O5-C6-P7-C8 -81°   0.045
3          C1-N2-C4-O5 161°; O5-C6-P7-C8 -83°  0.087
4          C1-N2-C4-O5 -78°; O5-C6-P7-C8 160°  0.089
5          C1-N2-C4-O5 160°; O5-C6-P7-C8 157°  0.140